Bonds broken and formed, calculated (isolated molecules, 298.15 K, bond dissociation enthalpies in kcal/mol, machine-learned potential, ±0.5 kcal/mol)

CC(=O)C(C)CBr + OO (hydrogen peroxide) -> OCBr + CC(=O)C(C)O; broken C-C in CC(=O)C(C)CBr 80.1, O-O in OO (hydrogen peroxide) 50.1; formed C-O in OCBr 95.0, C-O in CC(=O)C(C)O 88.6; ΔH 130.2 - 183.6 = -53.4 kcal/mol